## (CdSe)2 clusters (machine-learned potential, ±0.05 eV), computed

isomer: A, B, C, D, E, F, G
shape: flat, flat, flat, flat, flat, flat, flat
neighbours per atom: 2.0, 1.5, 1.5, 2.5, 2.0, 2.0, 1.5
relative energy (eV): 0.0, 0.8, 0.9, 1.3, 1.5, 1.6, 1.8

Isomer A (Å):
Cd (-2.12, 0.26, -0.16); Cd (0.12, 0.12, 1.46); Se (-1.99, 1.37, 2.11); Se (-0.01, -0.98, -0.81)

Neighbours:
Cd: 2 with 2 Se
Se: 2 with 2 Cd

Isomer B (Å):
atom,x,y,z
Se,-1.208,0.000,-1.333
Se,-0.595,-2.189,-0.838
Cd,-0.737,0.885,1.063
Cd,-0.014,-1.679,1.641

Neighbours:
Cd: 2 with 1 Se
Se: 2 with 1 Cd and 1 Se

Isomer C (Å):
Se 2.143 1.673 2.255
Se -1.921 -0.215 0.354
Cd -2.456 -1.404 2.525
Cd 0.102 0.716 1.322

Neighbours:
Cd: 1 with 1 Se, 1 with 2 Se
Se: 1 with 1 Cd, 1 with 2 Cd